## Vibrations (computed, isolated molecules, harmonic)

### C=C[C@@]12CCC[C@]1(F)CCNC2, C10H16FN

Frequencies (harmonic, cm-1): 96, 103, 148, 182, 226, 258, 275, 332, 349, 386, 394, 448, 465, 506, 554, 608, 671, 687, 702, 776, 800, 847, 856, 882, 921, 935, 939, 968, 994, 1011, 1027, 1042, 1057, 1067, 1093, 1119, 1150, 1174, 1192, 1216, 1249, 1250, 1266, 1281, 1302, 1321, 1337, 1348, 1349, 1362, 1369, 1383, 1395, 1459, 1481, 1487, 1492, 1498, 1507, 1511, 1521, 1684, 3036, 3037, 3041, 3054, 3066, 3076, 3086, 3091, 3096, 3100, 3111, 3128, 3147, 3167, 3234, 3518
Zero-point energy: 654 kJ/mol
Entropy at 298.15 K (vibrations below 60 cm^-1 counted as 60): 417.3 J/(mol K)
Rotational constants (GHz): 1.169, 1.006, 0.842

### OCCc1cncc2ccccc12, C11H11NO

Frequencies (harmonic, cm-1): 56, 82, 131, 168, 180, 252, 315, 338, 413, 432, 456, 470, 495, 527, 566, 616, 661, 704, 762, 798, 806, 866, 875, 890, 920, 950, 968, 982, 1004, 1038, 1040, 1085, 1103, 1127, 1169, 1182, 1206, 1224, 1256, 1280, 1294, 1357, 1374, 1388, 1412, 1420, 1426, 1452, 1486, 1492, 1517, 1546, 1617, 1628, 1669, 3014, 3049, 3099, 3108, 3148, 3171, 3180, 3188, 3203, 3211, 3813
Zero-point energy: 518 kJ/mol
Entropy at 298.15 K (vibrations below 60 cm^-1 counted as 60): 423.7 J/(mol K)
Rotational constants (GHz): 1.284, 0.669, 0.485